## Interaction energies, calculated (gas phase, molecules kept rigid in the shapes that they have in contact, zero with the same shapes far apart, ±0.004 eV)

### FC[C@@H](F)Cl and CC#N, Cl···C

distance (Å)	energy (eV)
3.27	-0.130
3.47	-0.178
3.67	-0.190
3.87	-0.182
4.07	-0.165
4.37	-0.135
4.67	-0.108
5.17	-0.072
5.67	-0.049
6.67	-0.025
7.67	-0.014
9.67	-0.006

### BCCO and ClC(Cl)Cl, O···Cl

distance (Å)	energy (eV)
2.97	-0.115
3.17	-0.216
3.37	-0.240
3.57	-0.226
3.77	-0.197
4.07	-0.149
4.37	-0.108
4.87	-0.061
5.37	-0.034
6.37	-0.012
7.37	-0.005
9.37	-0.001

### CC[C@@H](C)F and CC#N, C···C

distance (Å)	energy (eV)
3.09	-0.091
3.29	-0.185
3.49	-0.206
3.69	-0.195
3.89	-0.172
4.19	-0.135
4.49	-0.105
4.99	-0.069
5.49	-0.047
6.49	-0.024
7.49	-0.014
9.49	-0.006

### CO and O=c1cc[nH]c(=O)[nH]1, O···H

distance (Å)	energy (eV)
1.50	-0.237
1.70	-0.469
1.90	-0.520
2.10	-0.491
2.30	-0.432
2.60	-0.334
2.90	-0.250
3.40	-0.151
3.90	-0.093
4.90	-0.039
5.90	-0.019
7.90	-0.007

### ClC/C=C/Br and Oc1ccccc1, Cl···C

distance (Å)	energy (eV)
3.31	-0.150
3.51	-0.235
3.71	-0.254
3.91	-0.242
4.11	-0.217
4.41	-0.175
4.71	-0.138
5.21	-0.091
5.71	-0.060
6.71	-0.027
7.71	-0.014
9.71	-0.005

### S[C@@H]1CSCS1 and CF, S···C

distance (Å)	energy (eV)
3.37	-0.075
3.57	-0.132
3.77	-0.145
3.97	-0.137
4.17	-0.121
4.47	-0.094
4.77	-0.071
5.27	-0.043
5.77	-0.026
6.77	-0.011
7.77	-0.005
9.77	-0.001